Computed electron affinities of radicals (isolated molecules, 298.15 K, ±0.5 kcal/mol):

radical,anion,electron affinity (kcal/mol)
c1snc2c1[N]CCC2,c1snc2c1[N-]CCC2,34.6
C=CCC(=N[O])c1ccc(C#N)cc1,C=CCC(=N[O-])c1ccc(C#N)cc1,58.6
[CH2]C(=O)Oc1ccnc(S)n1,[CH2-]C(=O)Oc1ccnc(S)n1,62.9
CC(=O)Oc1ccnc([S])n1,CC(=O)Oc1ccnc([S-])n1,71.5